Isomers (computed, gas phase, 298.15 K, from a machine-learned potential, ±0.8 kJ/mol)

C5H10N2O2:

isomer: relative enthalpy (kJ/mol)
COC(=O)C/N=C/CN: 0
COC(=O)C/N=C\CN: 12

C7H12OS:

O=C[C@H]1CC[C@H](S)CC1: 0
O=C[C@H]1CC[C@@H](S)CC1: 3

C15H18O:

C=C(C)C(=C)CO/C=C/c1ccc(C)cc1: 0
C=C(C)C(=C)CO/C=C\c1ccc(C)cc1: 1